## Bonds broken and formed (calculated, isolated molecules, 298.15 K, bond dissociation enthalpies in kcal/mol, ±0.5 kcal/mol)

N#Cc1cccc(CCl)c1 + hydrogen chloride (Cl) → ClCc1cccc(Cl)c1 + hydrogen cyanide (C#N); broken C-C in N#Cc1cccc(CCl)c1 133.2, Cl-H in hydrogen chloride (Cl) 103.0; formed C-Cl in ClCc1cccc(Cl)c1 96.8, C-H in hydrogen cyanide (C#N) 126.3; ΔH 236.2 - 223.1 = 13.1 kcal/mol